**Conformers (computed, gas phase, atoms numbered as in the SMILES, hydrogens last, ±0.1 kcal/mol)**

O=C(O)Cc1cc(-c2ccncc2)on1

| conformer | shape | ΔE (kcal/mol) |
| --- | --- | --- |
| 1 | O1-C2-O3-H16 0°; O1-C2-C4-C5 21°; C2-C4-C5-C6 -49°; C6-C7-C8-C9 -178° | 0.00 |
| 2 | O1-C2-O3-H16 176°; O1-C2-C4-C5 -149°; C2-C4-C5-C6 135°; C6-C7-C8-C9 173°; hydrogen bond O3-H···N15 1.88 Å | 2.36 |

O=C(O)Cc1cc(Br)no1

| conformer | shape | ΔE (kcal/mol) |
| --- | --- | --- |
| 1 | O1-C2-O3-H11 0°; O1-C2-C4-C5 -14°; C2-C4-C5-C6 70° | 0.00 |
| 2 | O1-C2-O3-H11 1°; O1-C2-C4-C5 -142°; C2-C4-C5-C6 -115° | 0.13 |
| 3 | O1-C2-O3-H11 178°; O1-C2-C4-C5 -139°; C2-C4-C5-C6 110° | 2.76 |
| 4 | O1-C2-O3-H11 -180°; O1-C2-C4-C5 0°; C2-C4-C5-C6 -1° | 4.39 |

O=C(O)Cc1cc([C@H]2CO2)on1

| conformer | shape | ΔE (kcal/mol) |
| --- | --- | --- |
| 1 | O1-C2-O3-H13 0°; O1-C2-C4-C5 -12°; C2-C4-C5-C6 54°; C6-C7-C8-C9 -57° | 0.00 |
| 2 | O1-C2-O3-H13 0°; O1-C2-C4-C5 8°; C2-C4-C5-C6 -53°; C6-C7-C8-C9 -60° | 0.38 |
| 3 | O1-C2-O3-H13 -1°; O1-C2-C4-C5 111°; C2-C4-C5-C6 58°; C6-C7-C8-C9 -59° | 1.03 |

O=C(O)Cc1ccno1

| conformer | shape | ΔE (kcal/mol) |
| --- | --- | --- |
| 1 | O1-C2-O3-H10 0°; O1-C2-C4-C5 18°; C2-C4-C5-C6 -68° | 0.00 |
| 2 | O1-C2-O3-H10 1°; O1-C2-C4-C5 -140°; C2-C4-C5-C6 -116° | 0.05 |
| 3 | O1-C2-O3-H10 -178°; O1-C2-C4-C5 139°; C2-C4-C5-C6 -111° | 2.10 |
| 4 | O1-C2-O3-H10 -180°; O1-C2-C4-C5 -1°; C2-C4-C5-C6 1° | 4.27 |

O=C(O)c1cc(B(O)O)no1

| conformer | shape | ΔE (kcal/mol) |
| --- | --- | --- |
| 1 | O1-C2-O3-H12 0°; O1-C2-C4-C5 1°; C5-C6-B7-O8 1°; C6-B7-O8-H14 180°; C6-B7-O9-H15 0° | 0.00 |
| 2 | O1-C2-O3-H12 -180°; O1-C2-C4-C5 0°; C5-C6-B7-O8 0°; C6-B7-O8-H14 180°; C6-B7-O9-H15 0° | 1.88 |
| 3 | O1-C2-O3-H12 0°; O1-C2-C4-C5 0°; C5-C6-B7-O8 -16°; C6-B7-O8-H14 -3°; C6-B7-O9-H15 179° | 4.87 |

O=C(O)c1cc([C@H]2CO2)on1

| conformer | shape | ΔE (kcal/mol) |
| --- | --- | --- |
| 1 | O1-C2-O3-H12 180°; O1-C2-C4-C5 0°; C5-C6-C7-C8 -59°; hydrogen bond O3-H···N11 2.12 Å | 0.00 |
| 2 | O1-C2-O3-H12 0°; O1-C2-C4-C5 0°; C5-C6-C7-C8 -59° | 0.34 |
| 3 | O1-C2-O3-H12 0°; O1-C2-C4-C5 -179°; C5-C6-C7-C8 -60° | 1.48 |
| 4 | O1-C2-O3-H12 174°; O1-C2-C4-C5 145°; C5-C6-C7-C8 -60° | 7.49 |